Dissociation curves, calculated (gas phase, molecules kept rigid in the shapes that they have in contact, zero with the same shapes far apart, machine-learned potential, ±0.4 kJ/mol):

formaldehyde, C=O and dimethyl sulfone, CS(C)(=O)=O, O···S

distance (Å)  interaction energy (kJ/mol)
3.24          -15
3.44          -25
3.64          -27
3.84          -26
4.04          -23
4.34          -19
4.64          -14
5.14          -10
5.64          -6
6.64          -3
7.64          -2
9.64          -1

CC(Cl)Cl and dimethyl sulfide, CSC, Cl···S

distance (Å)  interaction energy (kJ/mol)
3.67          -10
3.87          -15
4.07          -16
4.27          -15
4.47          -13
4.77          -11
5.07          -8
5.57          -5
6.07          -3
7.07          -1
8.07          -1
10.07         0

C/N=C/C(N)=O and hydrogen fluoride, F, O···H

distance (Å)  interaction energy (kJ/mol)
1.21          -9
1.41          -52
1.61          -60
1.81          -56
2.01          -48
2.31          -34
2.61          -24
3.11          -13
3.61          -7
4.61          -3
5.61          -1
7.61          -1